Distorted molecules, calculated positions (Å) and forces (eV/Å, ±0.009). Atoms in the order of the SMILES, hydrogens last

# O=P(O)(O)OCS

Energy above the relaxed shape: 5.574 eV

atom x y z Fx Fy Fz
O1 0.723 -1.608 -0.373 1.208 6.559 0.806
P2 1.126 0.230 -0.203 -8.494 -17.883 -2.126
O3 1.495 0.321 1.180 2.477 3.110 6.364
O4 2.203 0.311 -1.149 4.791 3.226 -3.114
O5 -0.189 0.751 -0.629 -2.111 4.238 -1.154
C6 -1.503 0.236 -0.430 -0.513 -0.365 0.530
S7 -1.878 -0.211 1.283 0.106 0.162 -0.216
H8 0.773 0.273 1.819 -0.141 -0.120 0.068
H9 2.552 1.169 -0.895 1.914 1.064 -1.052
H10 -1.658 -0.634 -1.060 0.423 -0.013 0.003
H11 -2.181 1.037 -0.703 0.108 0.067 0.022
H12 -1.371 -1.448 1.201 0.232 -0.046 -0.129

# C#CC/C=C/N[C@H](C=C)C(C)=O

Energy above the relaxed shape: 3.202 eV

atom x y z Fx Fy Fz
C1 1.378 -4.444 0.193 2.956 -6.168 7.423
C2 0.856 -3.887 -0.665 -2.414 6.177 -6.463
C3 0.534 -2.777 -1.714 -2.047 -5.736 1.816
C4 0.312 -1.514 -1.195 -0.909 7.079 3.039
C5 -0.877 -0.807 -1.275 -1.195 -0.840 -0.823
N6 -1.278 0.514 -0.937 0.009 -0.076 1.575
C7 -0.379 1.260 -0.023 -0.465 -1.402 0.399
C8 -0.164 0.601 1.416 3.419 0.445 -1.431
C9 1.106 0.448 1.963 -4.821 -0.384 0.121
C10 -1.049 2.579 0.188 1.272 2.591 0.690
C11 -0.136 3.835 0.531 -4.948 -3.726 9.666
O12 -2.241 2.718 0.123 -0.727 -0.341 -0.074
H13 1.562 -5.216 1.007 -0.064 1.767 -1.650
H14 1.231 -2.873 -2.451 2.033 -0.042 -2.017
H15 -0.399 -3.199 -2.087 -0.216 0.411 -0.678
H16 1.119 -0.924 -0.619 -0.961 -1.371 -1.048
H17 -1.758 -1.266 -1.779 0.888 -0.126 0.261
H18 -2.327 0.767 -0.723 2.834 -1.136 -0.623
H19 0.588 1.385 -0.523 -0.041 0.069 0.200
H20 -1.017 0.132 1.770 -1.611 -0.407 1.124
H21 1.262 0.000 2.950 0.144 0.186 -0.685
H22 1.818 0.703 1.277 2.493 0.802 -0.853
H23 0.611 3.397 1.414 -1.780 1.269 -2.131
H24 0.409 4.002 -0.214 4.302 2.305 -6.168
H25 -0.849 4.625 1.051 1.850 -1.347 -1.670